## Conformers, calculated (isolated molecules, atoms numbered as in the SMILES, hydrogens last, machine-learned potential, ±0.004 eV)

### O=C(O)C1C=CCC=C1

conformer: shape, relative energy (eV)
1: O1-C2-O3-H10 1°; O1-C2-C4-C5 3°, 0.000
2: O1-C2-O3-H10 -180°; O1-C2-C4-C5 -118°, 0.123
3: O1-C2-O3-H10 -179°; O1-C2-C4-C5 -116°, 0.236

### O=C(O)C[C@@H]1C=C[C@H](Br)C=C1

1: O1-C2-O3-H12 1°; O1-C2-C4-C5 12°; C2-C4-C5-C6 -169°, 0.000
2: O1-C2-O3-H12 -1°; O1-C2-C4-C5 -129°; C2-C4-C5-C6 -176°, 0.060
3: O1-C2-O3-H12 5°; O1-C2-C4-C5 -97°; C2-C4-C5-C6 56°, 0.076
4: O1-C2-O3-H12 179°; O1-C2-C4-C5 -13°; C2-C4-C5-C6 -66°, 0.198

### O=C(O)C[C@@H]1C=C[C@@H](Br)C=C1

1: O1-C2-O3-H12 -1°; O1-C2-C4-C5 -13°; C2-C4-C5-C6 -66°, 0.000
2: O1-C2-O3-H12 0°; O1-C2-C4-C5 -124°; C2-C4-C5-C6 -175°, 0.043
3: O1-C2-O3-H12 1°; O1-C2-C4-C5 -80°; C2-C4-C5-C6 65°, 0.067
4: O1-C2-O3-H12 0°; O1-C2-C4-C5 2°; C2-C4-C5-C6 63°, 0.083
5: O1-C2-O3-H12 179°; O1-C2-C4-C5 -13°; C2-C4-C5-C6 -66°, 0.211